## Geometry and vibrations, calculated (gas phase, Å, at the energy minimum)

### CC/C=C\c1c(P(C)C)nnc2c1cc(OC(F)(F)F)n2C#N, C14H14F3N4OP

Vibrational wavenumbers, cm⁻¹: 16, 38, 40, 43, 49, 68, 75, 80, 99, 107, 141, 153, 157, 190, 198, 201, 212, 236, 245, 257, 281, 292, 332, 356, 376, 406, 436, 440, 451, 474, 511, 532, 538, 596, 621, 623, 638, 652, 668, 686, 690, 735, 746, 760, 779, 786, 809, 824, 836, 867, 889, 899, 922, 953, 969, 979, 997, 1038, 1064, 1098, 1121, 1143, 1190, 1226, 1236, 1243, 1254, 1268, 1298, 1305, 1314, 1326, 1332, 1345, 1364, 1415, 1416, 1444, 1459, 1462, 1474, 1474, 1480, 1487, 1507, 1512, 1593, 1626, 1638, 1690, 2314, 3024, 3031, 3040, 3042, 3091, 3118, 3119, 3124, 3131, 3133, 3139, 3147, 3161, 3286
Zero-point energy: 704 kJ/mol
Entropy at 298.15 K (vibrations below 60 cm^-1 counted as 60): 672.2 J/(mol K)
Rotational constants (GHz): 0.379, 0.147, 0.115

37
C14H14F3N4OP
C 0.410 0.275 -3.691
C -0.424 0.561 -2.443
C 0.115 1.742 -1.699
C 0.521 1.780 -0.423
C 0.417 0.671 0.538
C 1.528 0.232 1.300
P 3.152 1.065 1.067
C 3.638 0.298 -0.535
C 4.199 0.093 2.205
N 1.477 -0.739 2.224
N 0.328 -1.372 2.493
C -0.709 -0.987 1.796
C -0.772 0.014 0.810
C -2.135 0.113 0.357
C -2.823 -0.820 1.060
O -4.116 -1.217 1.089
C -4.993 -0.586 0.254
F -4.644 -0.726 -1.018
F -5.070 0.711 0.516
F -6.165 -1.139 0.446
N -1.999 -1.512 1.941
C -2.383 -2.490 2.777
N -2.731 -3.333 3.490
H -0.008 -0.556 -4.257
H 0.443 1.147 -4.345
H 1.435 0.021 -3.421
H -0.443 -0.320 -1.802
H -1.456 0.759 -2.744
H 0.249 2.644 -2.288
H 0.995 2.680 -0.050
H 2.994 0.666 -1.332
H 3.583 -0.790 -0.492
H 4.662 0.595 -0.761
H 5.232 0.406 2.047
H 3.924 0.309 3.235
H 4.103 -0.978 2.037
H -2.532 0.783 -0.382

### CCCC(=O)[C@@]1(C)CCC[C@@H](P(C)C)[C@@H](S(N)(=O)=O)C1, C14H28NO3PS

Vibrational wavenumbers, cm⁻¹: 21, 43, 65, 67, 82, 93, 100, 114, 122, 148, 157, 184, 194, 215, 221, 233, 234, 246, 249, 261, 268, 274, 279, 290, 312, 330, 356, 378, 382, 388, 396, 421, 458, 485, 528, 551, 576, 601, 630, 667, 680, 701, 731, 750, 756, 817, 823, 837, 859, 867, 884, 886, 906, 915, 922, 933, 958, 968, 988, 1001, 1018, 1048, 1054, 1070, 1100, 1105, 1115, 1128, 1136, 1148, 1180, 1185, 1200, 1235, 1250, 1259, 1263, 1280, 1299, 1314, 1322, 1325, 1330, 1340, 1348, 1364, 1374, 1380, 1385, 1391, 1404, 1411, 1420, 1422, 1462, 1468, 1469, 1480, 1483, 1485, 1491, 1498, 1499, 1504, 1509, 1509, 1516, 1517, 1568, 1756, 3016, 3020, 3025, 3029, 3031, 3034, 3034, 3036, 3040, 3053, 3058, 3066, 3071, 3086, 3090, 3093, 3094, 3109, 3110, 3111, 3114, 3118, 3120, 3122, 3122, 3144, 3494, 3626
Zero-point energy: 1093 kJ/mol
Entropy at 298.15 K (vibrations below 60 cm^-1 counted as 60): 665.4 J/(mol K)
Rotational constants (GHz): 0.401, 0.191, 0.164

48
C14H28NO3PS
C -3.652 -4.044 1.342
C -2.208 -4.027 0.863
C -1.661 -2.611 0.785
C -0.231 -2.549 0.285
O 0.260 -3.491 -0.299
C 0.590 -1.279 0.566
C 0.893 -1.297 2.075
C 1.893 -1.365 -0.233
C 2.731 -0.091 -0.318
C 2.112 1.001 -1.201
C 1.202 2.002 -0.476
P 0.264 3.167 -1.609
C -0.761 2.061 -2.650
C 1.594 3.573 -2.810
C 0.362 1.292 0.605
S -0.956 2.272 1.311
N -0.237 3.722 1.577
O -1.251 1.730 2.603
O -1.999 2.390 0.337
C -0.262 -0.051 0.192
H -3.742 -3.606 2.337
H -4.039 -5.061 1.389
H -4.294 -3.473 0.671
H -2.125 -4.496 -0.116
H -1.582 -4.616 1.535
H -1.737 -2.109 1.753
H -2.273 -2.015 0.099
H 1.222 -2.291 2.378
H 1.699 -0.606 2.318
H 0.024 -1.015 2.669
H 2.494 -2.169 0.194
H 1.658 -1.685 -1.251
H 2.963 0.307 0.674
H 3.692 -0.371 -0.753
H 1.571 0.515 -2.017
H 2.913 1.572 -1.668
H 1.849 2.699 0.067
H -1.142 2.653 -3.482
H -0.206 1.216 -3.058
H -1.611 1.707 -2.070
H 1.958 2.709 -3.364
H 2.430 4.044 -2.291
H 1.192 4.297 -3.517
H 1.002 1.139 1.473
H -0.519 4.089 2.475
H -0.392 4.359 0.804
H -0.463 -0.047 -0.880
H -1.228 -0.149 0.687

### CCCC(=O)[C@@]1(C)CCC[C@@H](P(C)C)[C@H](S(N)(=O)=O)C1, C14H28NO3PS

Vibrational wavenumbers, cm⁻¹: 18, 36, 42, 49, 65, 76, 114, 120, 148, 158, 174, 189, 200, 210, 219, 227, 233, 243, 255, 265, 280, 285, 303, 313, 326, 353, 360, 392, 398, 432, 438, 451, 480, 508, 522, 536, 568, 596, 616, 662, 682, 709, 716, 736, 771, 819, 832, 833, 849, 873, 878, 880, 892, 906, 913, 924, 966, 972, 976, 1013, 1029, 1054, 1055, 1073, 1084, 1102, 1116, 1124, 1129, 1150, 1167, 1171, 1189, 1214, 1242, 1250, 1267, 1281, 1286, 1301, 1318, 1322, 1334, 1346, 1359, 1372, 1375, 1380, 1389, 1397, 1401, 1408, 1417, 1418, 1457, 1466, 1470, 1476, 1478, 1479, 1491, 1492, 1502, 1503, 1506, 1510, 1514, 1516, 1600, 1749, 3019, 3026, 3031, 3032, 3033, 3033, 3034, 3044, 3045, 3047, 3052, 3057, 3077, 3088, 3090, 3100, 3101, 3109, 3110, 3116, 3118, 3118, 3119, 3125, 3128, 3131, 3439, 3616
Zero-point energy: 1093 kJ/mol
Entropy at 298.15 K (vibrations below 60 cm^-1 counted as 60): 660.5 J/(mol K)
Rotational constants (GHz): 0.411, 0.215, 0.177

48
C14H28NO3PS
C 3.615 -1.653 -3.054
C 3.315 -0.244 -2.560
C 1.855 -0.077 -2.158
C 1.501 -0.891 -0.925
O 2.320 -1.048 -0.043
C 0.097 -1.498 -0.819
C -0.046 -2.541 -1.937
C -0.068 -2.225 0.517
C -0.265 -1.355 1.754
C -1.629 -0.658 1.781
C -1.686 0.739 1.138
P -1.381 2.141 2.334
C -2.873 1.993 3.384
C -0.106 1.489 3.480
C -0.824 0.835 -0.136
S -1.264 2.301 -1.124
N -0.572 3.613 -0.450
O -2.679 2.459 -1.020
O -0.627 2.162 -2.399
C -0.956 -0.397 -1.054
H 4.655 -1.752 -3.358
H 2.989 -1.906 -3.911
H 3.428 -2.387 -2.270
H 3.544 0.479 -3.343
H 3.947 -0.009 -1.705
H 1.638 0.967 -1.918
H 1.194 -0.322 -2.989
H 0.094 -2.109 -2.927
H -1.045 -2.975 -1.899
H 0.678 -3.346 -1.806
H -0.933 -2.888 0.428
H 0.808 -2.858 0.659
H 0.552 -0.639 1.840
H -0.190 -2.004 2.628
H -2.356 -1.307 1.286
H -1.977 -0.575 2.811
H -2.715 0.924 0.816
H -3.015 0.989 3.784
H -3.749 2.274 2.801
H -2.783 2.690 4.216
H 0.856 1.411 2.976
H -0.365 0.518 3.904
H 0.001 2.208 4.292
H 0.230 0.993 0.116
H -0.803 3.716 0.535
H 0.418 3.665 -0.645
H -0.877 -0.071 -2.090
H -1.952 -0.830 -0.938

### CCCC(=O)[C@@]1(C=O)CS[C@H](C(=O)Nc2cnncn2)O1, C12H14N4O4S

Vibrational wavenumbers, cm⁻¹: 12, 29, 34, 54, 65, 77, 82, 97, 102, 125, 142, 169, 182, 210, 228, 250, 256, 283, 296, 346, 358, 362, 379, 395, 482, 521, 540, 554, 582, 628, 659, 688, 718, 745, 765, 774, 784, 805, 807, 840, 866, 889, 893, 909, 936, 939, 990, 992, 1010, 1023, 1046, 1064, 1067, 1080, 1112, 1127, 1152, 1155, 1193, 1233, 1253, 1261, 1264, 1269, 1281, 1329, 1332, 1335, 1347, 1364, 1386, 1415, 1424, 1445, 1481, 1482, 1499, 1510, 1516, 1544, 1584, 1624, 1759, 1768, 1786, 2995, 3028, 3037, 3058, 3059, 3067, 3079, 3092, 3115, 3123, 3142, 3206, 3257, 3454
Zero-point energy: 694 kJ/mol
Entropy at 298.15 K (vibrations below 60 cm^-1 counted as 60): 623.5 J/(mol K)
Rotational constants (GHz): 0.487, 0.148, 0.136

35
C12H14N4O4S
C -4.961 -0.944 -0.366
C -4.261 0.398 -0.209
C -2.780 0.222 0.073
C -2.044 1.522 0.210
O -2.558 2.612 0.096
C -0.537 1.478 0.500
C 0.166 2.164 -0.672
O 1.014 1.622 -1.332
C -0.238 2.225 1.802
S 1.369 1.580 2.295
C 0.846 -0.052 1.678
C 2.076 -0.835 1.236
O 2.708 -1.464 2.058
N 2.367 -0.727 -0.090
C 3.425 -1.319 -0.757
C 4.385 -2.158 -0.158
N 5.355 -2.694 -0.880
N 5.427 -2.430 -2.187
C 4.502 -1.629 -2.697
N 3.487 -1.051 -2.050
O -0.081 0.149 0.626
H -4.537 -1.511 -1.195
H -4.859 -1.548 0.536
H -6.024 -0.812 -0.560
H -4.386 0.998 -1.111
H -4.716 0.971 0.600
H -2.284 -0.354 -0.715
H -2.609 -0.358 0.985
H -0.175 3.189 -0.878
H -0.181 3.300 1.650
H -0.999 2.012 2.551
H 0.373 -0.622 2.478
H 1.782 -0.115 -0.655
H 4.363 -2.392 0.892
H 4.584 -1.429 -3.756